## Enthalpies of homolysis, computed (gas phase, 298.15 K, some bonds left out, ±0.5 kcal/mol)

### CC(=O)CC=NCCN

{"bond": "N-H", "radicals_formed": "CC(=O)CC=NCC[NH] + hydrogen atom ([H])", "enthalpy_of_homolysis_kcal_per_mol": 99.8}
{"bond": "C-H", "radicals_formed": "CC(=O)C[C]=NCCN + hydrogen atom ([H])", "enthalpy_of_homolysis_kcal_per_mol": 96.6}
{"bond": "C-H", "radicals_formed": "[CH2]C(=O)CC=NCCN + hydrogen atom ([H])", "enthalpy_of_homolysis_kcal_per_mol": 95.9}
{"bond": "C-H", "radicals_formed": "CC(=O)CC=NC[CH]N + hydrogen atom ([H])", "enthalpy_of_homolysis_kcal_per_mol": 92.1}
{"bond": "C-N", "radicals_formed": "[CH2]CN=CCC(C)=O + amino radical ([NH2])", "enthalpy_of_homolysis_kcal_per_mol": 87.0}
{"bond": "C-H", "radicals_formed": "CC(=O)CC=N[CH]CN + hydrogen atom ([H])", "enthalpy_of_homolysis_kcal_per_mol": 87.0}
{"bond": "C-H", "radicals_formed": "CC(=O)[CH]C=NCCN + hydrogen atom ([H])", "enthalpy_of_homolysis_kcal_per_mol": 85.6}
{"bond": "C-C", "radicals_formed": "methyl radical ([CH3]) + NCCN=CC[C]=O", "enthalpy_of_homolysis_kcal_per_mol": 84.0}
{"bond": "C-C", "radicals_formed": "[CH2]C(C)=O + [CH]=NCCN", "enthalpy_of_homolysis_kcal_per_mol": 84.0}
{"bond": "C-N", "radicals_formed": "CC(=O)CC=[N] + [CH2]CN", "enthalpy_of_homolysis_kcal_per_mol": 76.8}
{"bond": "C-C", "radicals_formed": "[CH2]N=CCC(C)=O + [CH2]N", "enthalpy_of_homolysis_kcal_per_mol": 71.5}
{"bond": "C-C", "radicals_formed": "acetyl radical (C[C]=O) + [CH2]C=NCCN", "enthalpy_of_homolysis_kcal_per_mol": 71.5}

### C=CC(C)CCC1CC1

{"bond": "C-H", "radicals_formed": "[CH]=CC(C)CCC1CC1 + hydrogen atom ([H])", "enthalpy_of_homolysis_kcal_per_mol": 111.1}
{"bond": "C-H", "radicals_formed": "C=CC(C)CCC1[CH]C1 + hydrogen atom ([H])", "enthalpy_of_homolysis_kcal_per_mol": 108.7}
{"bond": "C-H", "radicals_formed": "C=[C]C(C)CCC1CC1 + hydrogen atom ([H])", "enthalpy_of_homolysis_kcal_per_mol": 107.8}
{"bond": "C-H", "radicals_formed": "C=CC(C)CC[C]1CC1 + hydrogen atom ([H])", "enthalpy_of_homolysis_kcal_per_mol": 105.9}
{"bond": "C-H", "radicals_formed": "[CH2]C(C=C)CCC1CC1 + hydrogen atom ([H])", "enthalpy_of_homolysis_kcal_per_mol": 101.9}
{"bond": "C-H", "radicals_formed": "C=CC(C)[CH]CC1CC1 + hydrogen atom ([H])", "enthalpy_of_homolysis_kcal_per_mol": 99.2}
{"bond": "C-C", "radicals_formed": "vinyl radical ([CH]=C) + C[CH]CCC1CC1", "enthalpy_of_homolysis_kcal_per_mol": 99.2}
{"bond": "C-C", "radicals_formed": "[CH2]CC(C)C=C + [CH]1CC1", "enthalpy_of_homolysis_kcal_per_mol": 98.2}
{"bond": "C-H", "radicals_formed": "C=CC(C)C[CH]C1CC1 + hydrogen atom ([H])", "enthalpy_of_homolysis_kcal_per_mol": 97.0}
{"bond": "C-C", "radicals_formed": "[CH2]C(C)C=C + [CH2]C1CC1", "enthalpy_of_homolysis_kcal_per_mol": 86.9}
{"bond": "C-H", "radicals_formed": "C=C[C](C)CCC1CC1 + hydrogen atom ([H])", "enthalpy_of_homolysis_kcal_per_mol": 83.2}
{"bond": "C-C", "radicals_formed": "C=C[CH]CCC1CC1 + methyl radical ([CH3])", "enthalpy_of_homolysis_kcal_per_mol": 74.9}
{"bond": "C-C", "radicals_formed": "C=C[CH]C + [CH2]CC1CC1", "enthalpy_of_homolysis_kcal_per_mol": 73.7}

### CC(C)C1CCCS1

{"bond": "C-H", "radicals_formed": "[CH2]C(C)C1CCCS1 + hydrogen atom ([H])", "enthalpy_of_homolysis_kcal_per_mol": 101.9}
{"bond": "C-H", "radicals_formed": "CC(C)C1C[CH]CS1 + hydrogen atom ([H])", "enthalpy_of_homolysis_kcal_per_mol": 98.6}
{"bond": "C-H", "radicals_formed": "CC(C)C1[CH]CCS1 + hydrogen atom ([H])", "enthalpy_of_homolysis_kcal_per_mol": 98.2}
{"bond": "C-H", "radicals_formed": "C[C](C)C1CCCS1 + hydrogen atom ([H])", "enthalpy_of_homolysis_kcal_per_mol": 96.4}
{"bond": "C-H", "radicals_formed": "CC(C)C1CC[CH]S1 + hydrogen atom ([H])", "enthalpy_of_homolysis_kcal_per_mol": 91.3}
{"bond": "C-H", "radicals_formed": "CC(C)[C]1CCCS1 + hydrogen atom ([H])", "enthalpy_of_homolysis_kcal_per_mol": 91.1}
{"bond": "C-C", "radicals_formed": "methyl radical ([CH3]) + C[CH]C1CCCS1", "enthalpy_of_homolysis_kcal_per_mol": 87.3}
{"bond": "C-C", "radicals_formed": "isopropyl radical (C[CH]C) + [CH]1CCCS1", "enthalpy_of_homolysis_kcal_per_mol": 79.9}

### C#CCC=NCF

{"bond": "C-H", "radicals_formed": "[C]#CCC=NCF + hydrogen atom ([H])", "enthalpy_of_homolysis_kcal_per_mol": 133.6}
{"bond": "C-C", "radicals_formed": "[C]#C + [CH2]C=NCF", "enthalpy_of_homolysis_kcal_per_mol": 112.9}
{"bond": "C-F", "radicals_formed": "C#CCC=N[CH2] + fluorine atom ([F])", "enthalpy_of_homolysis_kcal_per_mol": 104.9}
{"bond": "C-H", "radicals_formed": "C#CC[C]=NCF + hydrogen atom ([H])", "enthalpy_of_homolysis_kcal_per_mol": 100.9}
{"bond": "C-H", "radicals_formed": "C#CCC=N[CH]F + hydrogen atom ([H])", "enthalpy_of_homolysis_kcal_per_mol": 85.8}
{"bond": "C-H", "radicals_formed": "C#C[CH]C=NCF + hydrogen atom ([H])", "enthalpy_of_homolysis_kcal_per_mol": 82.5}
{"bond": "C-N", "radicals_formed": "C#CCC=[N] + [CH2]F", "enthalpy_of_homolysis_kcal_per_mol": 81.6}
{"bond": "C-C", "radicals_formed": "C#C[CH2] + [CH]=NCF", "enthalpy_of_homolysis_kcal_per_mol": 80.9}

### CCN=CCC(N)=O

{"bond": "N-H", "radicals_formed": "CCN=CCC([NH])=O + hydrogen atom ([H])", "enthalpy_of_homolysis_kcal_per_mol": 114.3}
{"bond": "C-H", "radicals_formed": "[CH2]CN=CCC(N)=O + hydrogen atom ([H])", "enthalpy_of_homolysis_kcal_per_mol": 102.4}
{"bond": "C-N", "radicals_formed": "CCN=CC[C]=O + amino radical ([NH2])", "enthalpy_of_homolysis_kcal_per_mol": 100.9}
{"bond": "C-H", "radicals_formed": "CCN=[C]CC(N)=O + hydrogen atom ([H])", "enthalpy_of_homolysis_kcal_per_mol": 96.9}
{"bond": "C-C", "radicals_formed": "[CH]=NCC + [CH2]C(N)=O", "enthalpy_of_homolysis_kcal_per_mol": 88.2}
{"bond": "C-H", "radicals_formed": "C[CH]N=CCC(N)=O + hydrogen atom ([H])", "enthalpy_of_homolysis_kcal_per_mol": 86.0}
{"bond": "C-H", "radicals_formed": "CCN=C[CH]C(N)=O + hydrogen atom ([H])", "enthalpy_of_homolysis_kcal_per_mol": 85.9}
{"bond": "C-C", "radicals_formed": "methyl radical ([CH3]) + [CH2]N=CCC(N)=O", "enthalpy_of_homolysis_kcal_per_mol": 79.1}
{"bond": "C-C", "radicals_formed": "[CH2]C=NCC + N[C]=O", "enthalpy_of_homolysis_kcal_per_mol": 77.7}
{"bond": "C-N", "radicals_formed": "ethyl radical ([CH2]C) + [N]=CCC(N)=O", "enthalpy_of_homolysis_kcal_per_mol": 77.5}

### CC(Cl)O[N+](=O)[O-]

{"bond": "C-H", "radicals_formed": "[CH2]C(Cl)O[N+](=O)[O-] + hydrogen atom ([H])", "enthalpy_of_homolysis_kcal_per_mol": 103.3}
{"bond": "C-O", "radicals_formed": "C[CH]Cl + [O][N+](=O)[O-]", "enthalpy_of_homolysis_kcal_per_mol": 80.5}
{"bond": "N-O", "radicals_formed": "CC([O])Cl + O=[N+][O-]", "enthalpy_of_homolysis_kcal_per_mol": 38.1}